Electron affinities of radicals, calculated (isolated molecules, 298.15 K, machine-learned potential, ±1.9 kJ/mol)

radical: anion, electron affinity (kJ/mol)
CC(C)(C)B[CH]C=O: CC(C)(C)B[CH-]C=O, 300.1
[O]c1ncccc1Cl: [O-]c1ncccc1Cl, 288.3
[S]c1cc(S)[nH]n1: [S-]c1cc(S)[nH]n1, 227.2
[S]c1cc(S)n[nH]1: [S-]c1cc(S)n[nH]1, 259.5
SC1=CC(S)=N[N]1: Sc1cc(S)[n-]n1, 274.3
CCC(C)(C)B([O])O: CCC(C)(C)B([O-])O, 293.5
[CH2]C(=O)N(C)CCC#N: [CH2-]C(=O)N(C)CCC#N, 184.5
CC(=O)N(C)C[CH]C#N: CC(=O)N(C)C[CH-]C#N, 191.8
[C]#CCC=CCC#CC: [C-]#CCC=CCC#CC, 286.5